**Geometry and vibrations (calculated, isolated molecules, Å, at the energy minimum)**

CC(=O)O[C@@H]1C[C@@H](C)OC1=O, C7H10O4:

Frequencies (harmonic, cm-1): 48, 55, 74, 113, 122, 172, 238, 245, 289, 348, 416, 468, 532, 603, 620, 659, 700, 723, 846, 866, 916, 960, 969, 1004, 1028, 1062, 1074, 1110, 1142, 1165, 1225, 1236, 1270, 1294, 1334, 1369, 1388, 1403, 1414, 1430, 1480, 1484, 1487, 1494, 1508, 1807, 1857, 3048, 3054, 3066, 3068, 3128, 3140, 3143, 3143, 3145, 3185
Zero-point energy: 4.598 eV
Entropy at 298.15 K (vibrations below 60 cm^-1 counted as 60): 438.6 J/(mol K)
Rotational constants (GHz): 1.858, 0.733, 0.612

21
CC(=O)O[C@@H]1C[C@@H](C)OC1=O
H -1.632 -0.224 0.937
O 1.238 0.246 -2.507
H 2.038 -0.028 -0.247
H 0.334 3.216 -2.246
H -0.331 -1.319 -0.811
H -1.114 2.252 -2.492
C 0.993 0.593 1.557
H -1.924 -1.756 2.862
H 0.791 -1.981 0.388
O 0.406 1.183 -0.641
H -0.458 -2.632 2.397
C 1.023 0.124 0.103
C -0.040 2.285 -2.665
O -0.029 -0.015 2.198
H 0.168 2.237 -3.727
O 1.735 1.366 2.084
C -1.296 -2.047 2.022
H -1.884 -2.669 1.349
C 0.166 -1.123 0.135
C -0.796 -0.835 1.283
C 0.613 1.126 -1.978

CC(=O)O[C@@H]1C[C@H](C)OC1=O, C7H10O4:

Frequencies (harmonic, cm-1): 46, 55, 73, 107, 122, 174, 235, 265, 294, 345, 434, 466, 539, 573, 610, 627, 669, 708, 838, 893, 924, 964, 970, 1021, 1046, 1074, 1092, 1150, 1151, 1167, 1205, 1228, 1278, 1295, 1324, 1371, 1400, 1403, 1418, 1431, 1481, 1487, 1494, 1500, 1507, 1804, 1867, 3046, 3048, 3059, 3069, 3071, 3130, 3141, 3144, 3148, 3185
Zero-point energy: 4.598 eV
Entropy at 298.15 K (vibrations below 60 cm^-1 counted as 60): 438.9 J/(mol K)
Rotational constants (GHz): 2.073, 0.690, 0.566

21
CC(=O)O[C@@H]1C[C@H](C)OC1=O
C 0.564 -0.588 -1.932
H 1.906 -1.507 -3.333
H -0.191 -0.368 -2.690
H -0.912 1.997 3.518
C -1.229 0.966 3.383
H -1.034 -1.301 -0.611
O -0.195 0.888 1.279
H -2.179 0.794 3.875
H 0.592 -1.279 0.109
C -1.366 0.675 1.921
O 1.493 2.374 -0.427
H -1.146 1.123 -0.531
C -0.092 -0.763 -0.567
H -0.461 0.326 3.812
H 0.840 -2.632 -2.481
O -2.363 0.302 1.361
C 1.440 -1.729 -2.376
C 0.970 1.353 -0.753
C -0.239 0.676 -0.120
H 2.220 -1.909 -1.639
O 1.383 0.601 -1.797